**Calculated isomers (gas phase, 298.15 K)**

C10H8ClF3O (±1 kJ/mol):

isomer: ΔH relative to the lowest isomer listed (kJ/mol)
O[C@@H](/C=C\Cl)c1ccc(C(F)(F)F)cc1: 0.0
O[C@@H](/C=C/Cl)c1ccc(C(F)(F)F)cc1: 2.1

C11H15FNOP (±3 kJ/mol):

CP(C)CNC(=O)Cc1ccc(F)cc1: 0.0
CP(C)COC(=N)Cc1ccc(F)cc1: 75.0